Reaction enthalpies from bond strengths, computed (gas phase, 298.15 K, bond dissociation enthalpies in kJ/mol, machine-learned potential, ±3 kJ/mol):

Cc1ccc(-c2nccc(P(C)C)n2)cc1 + CCl (chloromethane) -> Cc1nccc(P(C)C)n1 + Cc1ccc(Cl)cc1
Broken: C-C in Cc1ccc(-c2nccc(P(C)C)n2)cc1 493.5, C-Cl in CCl (chloromethane) 349.7
Formed: C-C in Cc1nccc(P(C)C)n1 426.5, C-Cl in Cc1ccc(Cl)cc1 406.8
ΔH = 843.2 - 833.3 = 9.9 kJ/mol